Acidities, calculated (isolated molecules, 298.15 K, ±2 kJ/mol):

CC(CCCl)S(C)(=O)=O

ion formed               atom  deprotonation enthalpy (kJ/mol)
[CH2-]S(=O)(=O)C(C)CCCl  C     1509
C[C-](CCCl)S(C)(=O)=O    C     1515

N#Cc1ccc(C2C=CC=CC2=O)cc1

ion formed                   atom  deprotonation enthalpy (kJ/mol)
N#Cc1ccc(-[c-]2ccccc2=O)cc1  C     1303

CC(=O)Oc1ccc(C2CO2)cc1

ion formed                   atom  deprotonation enthalpy (kJ/mol)
[CH2-]C(=O)Oc1ccc(C2CO2)cc1  C     1506

CC(=O)OC1CCN(c2ccccc2)CC1

ion formed                      atom  deprotonation enthalpy (kJ/mol)
[CH2-]C(=O)OC1CCN(c2ccccc2)CC1  C     1541

CS(=O)(=O)OCC1CO1

ion formed              atom  deprotonation enthalpy (kJ/mol)
[CH2-]S(=O)(=O)OCC1CO1  C     1503